Bonds broken and formed, calculated (isolated molecules, 298.15 K, bond dissociation enthalpies in kJ/mol, ±2 kJ/mol)

CSc1ccnnn1 + N (ammonia) -> CN (methylamine) + Sc1ccnnn1
Broken: C-S in CSc1ccnnn1 327.4, N-H in N (ammonia) 448.6
Formed: C-N in CN (methylamine) 352.4, S-H in Sc1ccnnn1 375.9
ΔH = 776.0 - 728.3 = 47.7 kJ/mol